**Isomers of C3H5NO2S (calculated, isolated molecules, 298.15 K, machine-learned potential, ±0.007 eV)**

isomer: enthalpy above the lowest of these (eV)
NC(=O)[C@@H]1O[C@@H]1S: 0.025
NC(=O)[C@@H]1O[C@H]1S: 0.000